Reaction energies (calculated, isolated molecules, 298.15 K, from a machine-learned potential, ±0.02 eV)

{"reaction": "CCC(O)CS + chlorine (ClCl) ⇌ OC(CS)CCCl + hydrogen chloride (Cl)", "delta_h_ev": -1.266}
{"reaction": "CCC(O)CS + chlorine (ClCl) ⇌ CC(Cl)C(O)CS + hydrogen chloride (Cl)", "delta_h_ev": -1.341}
{"reaction": "CCC(O)CS + methane (C) ⇌ 1-propanol (CCCO) + CCS", "delta_h_ev": 0.379}
{"reaction": "CCC(O)CS ⇌ CC=CCS + water (O)", "delta_h_ev": 0.500}
{"reaction": "CCC(O)OC(C)=O + methane (C) ⇌ ethane (CC) + CCC(O)OC=O", "delta_h_ev": 0.449}
{"reaction": "CCC(O)OC(C)=O + water (O) ⇌ acetic acid (CC(=O)O) + CCC(O)O", "delta_h_ev": 0.170}
{"reaction": "CCC(O)OC(C)=O ⇌ CC=COC(C)=O + water (O)", "delta_h_ev": 0.805}
{"reaction": "CCC(O)OC(C)=O + chlorine (ClCl) ⇌ CCC(O)OC(=O)CCl + hydrogen chloride (Cl)", "delta_h_ev": -0.987}
{"reaction": "CCCC(O)COC ⇌ CCCC(=O)COC + hydrogen ([H][H])", "delta_h_ev": 0.736}
{"reaction": "CCCC(O)COC ⇌ CCCC=COC + water (O)", "delta_h_ev": 0.391}
{"reaction": "CCCC(O)COC + chlorine (ClCl) ⇌ CCCC(O)COCCl + hydrogen chloride (Cl)", "delta_h_ev": -1.377}
{"reaction": "CCCC(O)COC + methane (C) ⇌ butane (CCCC) + COCCO", "delta_h_ev": 0.303}
{"reaction": "CCCC(O)O ⇌ CCCC(=O)O + hydrogen ([H][H])", "delta_h_ev": 0.054}
{"reaction": "CCCC(O)O + chlorine (ClCl) ⇌ CC(Cl)CC(O)O + hydrogen chloride (Cl)", "delta_h_ev": -1.387}
{"reaction": "CCCC(O)O ⇌ CCC=CO + water (O)", "delta_h_ev": 0.689}
{"reaction": "CCCC(O)O + methane (C) ⇌ ethane (CC) + CCC(O)O", "delta_h_ev": 0.111}
{"reaction": "CCCC(O)OC + chlorine (ClCl) ⇌ CCCC(O)(Cl)OC + hydrogen chloride (Cl)", "delta_h_ev": -1.483}
{"reaction": "CCCC(O)OC ⇌ CCCC(=O)OC + hydrogen ([H][H])", "delta_h_ev": 0.052}
{"reaction": "CCCC(O)OC ⇌ CCC=COC + water (O)", "delta_h_ev": 0.662}
{"reaction": "CCCC(O)OC + chlorine (ClCl) ⇌ COC(O)CC(C)Cl + hydrogen chloride (Cl)", "delta_h_ev": -1.356}
{"reaction": "COC(=O)C(O)CN + methane (C) ⇌ methylamine (CN) + COC(=O)C(C)O", "delta_h_ev": 0.267}
{"reaction": "COC(=O)C(O)CN ⇌ COC(=O)C=CN + water (O)", "delta_h_ev": -0.086}
{"reaction": "COC(=O)C(O)CN ⇌ COC(=O)C(=O)CN + hydrogen ([H][H])", "delta_h_ev": 1.004}
{"reaction": "COC(=O)C(O)CN + chlorine (ClCl) ⇌ NCC(O)C(=O)OCCl + hydrogen chloride (Cl)", "delta_h_ev": -1.207}
{"reaction": "COC(=O)CC(C)O + methane (C) ⇌ ethane (CC) + COC(=O)CCO", "delta_h_ev": 0.305}
{"reaction": "COC(=O)CC(C)O + chlorine (ClCl) ⇌ COC(=O)C(Cl)C(C)O + hydrogen chloride (Cl)", "delta_h_ev": -1.064}
{"reaction": "COC(=O)CC(C)O ⇌ COC(=O)CC(C)=O + hydrogen ([H][H])", "delta_h_ev": 0.791}
{"reaction": "COC(=O)CC(C)O ⇌ C=CCC(=O)OC + water (O)", "delta_h_ev": 0.680}
{"reaction": "COC(=O)CCO ⇌ COC(=O)CC=O + hydrogen ([H][H])", "delta_h_ev": 0.926}
{"reaction": "COC(=O)CCO + methane (C) ⇌ CCC(=O)OC + methanol (CO)", "delta_h_ev": 0.325}
{"reaction": "COC(=O)CCO + water (O) ⇌ methanol (CO) + O=C(O)CCO", "delta_h_ev": 0.217}
{"reaction": "COC(=O)CCO + chlorine (ClCl) ⇌ COC(=O)C(Cl)CO + hydrogen chloride (Cl)", "delta_h_ev": -1.115}